Geometry (calculated, gas phase, Å, at the energy minimum)

14
C6H6ClN
H 2.1522 2.2781 0.0448
H 1.2588 1.2016 2.1341
C -0.0292 -0.0949 1.0188
C -1.5026 -1.5635 -0.4229
N 0.0081 0.0898 -1.3501
H -1.7093 -1.6807 -1.4817
H -2.4224 -1.3114 0.1038
C 0.9244 1.0526 -1.2238
C 0.9205 0.9027 1.1531
H -1.1485 -2.5097 -0.0142
Cl -0.6679 -0.8568 2.4352
C 1.4113 1.4939 -0.0025
H 1.2807 1.4882 -2.1476
C -0.4761 -0.4898 -0.2470

Structure: Cc1ncccc1Cl